**Computed conformers (isolated molecules, atoms numbered as in the SMILES, hydrogens last, from a machine-learned potential, ±0.1 kcal/mol)**

**CC(=O)CC(=S)[C@@H]1CO1**

conformer	shape	relative energy (kcal/mol)
1	C1-C2-C4-C5 150°; C2-C4-C5-S6 117°; C4-C5-C7-C8 76°	0.00
2	C1-C2-C4-C5 -162°; C2-C4-C5-S6 -108°; C4-C5-C7-C8 59°	0.24
3	C1-C2-C4-C5 48°; C2-C4-C5-S6 -120°; C4-C5-C7-C8 30°	0.58
4	C1-C2-C4-C5 -39°; C2-C4-C5-S6 -83°; C4-C5-C7-C8 51°	0.74

**NC(=O)COCOCCCl**

conformer	shape	relative energy (kcal/mol)
1	H11-N1-C2-O3 -177°; N1-C2-C4-O5 0°; C2-C4-O5-C6 -177°; C4-O5-C6-O7 -66°; O5-C6-O7-C8 -66°	0.00
2	H11-N1-C2-O3 178°; N1-C2-C4-O5 -2°; C2-C4-O5-C6 176°; C4-O5-C6-O7 65°; O5-C6-O7-C8 58°	1.13
3	H11-N1-C2-O3 -1°; N1-C2-C4-O5 6°; C2-C4-O5-C6 76°; C4-O5-C6-O7 -118°; O5-C6-O7-C8 -79°	1.42
4	H11-N1-C2-O3 179°; N1-C2-C4-O5 6°; C2-C4-O5-C6 -175°; C4-O5-C6-O7 -176°; O5-C6-O7-C8 70°	2.29
5	H11-N1-C2-O3 -1°; N1-C2-C4-O5 8°; C2-C4-O5-C6 -171°; C4-O5-C6-O7 -178°; O5-C6-O7-C8 72°	2.44